Calculated bonds broken and formed (isolated molecules, 298.15 K, bond dissociation enthalpies in kJ/mol, ±2 kJ/mol):

CP(C)c1c[nH]nn1 + O -> Oc1c[nH]nn1 + CPC: ΔH 63 kJ/mol
  broken: C-P in CP(C)c1c[nH]nn1 396, O-H in O 496
  formed: C-O in Oc1c[nH]nn1 494, P-H in CPC 335